# Calculated electron affinities of radicals (isolated molecules, 298.15 K, machine-learned potential, ±1.9 kJ/mol)

radical: anion | electron affinity (kJ/mol)
- [CH2]C(=O)CC(O)CO: [CH2-]C(=O)CC(O)CO | 242
- CC(=O)[CH]C(O)CO: CC(=O)[CH-]C(O)CO | 240
- CC(=O)CC([O])CO: CC(=O)CC([O-])CO | 280
- CC(=O)CC(O)C[O]: CC(=O)CC(O)C[O-] | 258